# Conformers (computed, isolated molecules, atoms numbered as in the SMILES, hydrogens last, ±0.4 kJ/mol)

## C=C(/C=C/c1ccccn1)N(N)[C@H]1[C@](O)(F)C[C@]1(N)SC/C=N/O

conformer: shape | energy above the lowest (kJ/mol)
1: C1-C2-C3-C4 -158°; C3-C4-C5-C6 -179°; C1-C2-N11-N12 -118°; C2-N11-N12-H33 -63°; C2-N11-C13-C14 67° | 0.00
2: C1-C2-C3-C4 -170°; C3-C4-C5-C6 -176°; C1-C2-N11-N12 -120°; C2-N11-N12-H33 79°; C2-N11-C13-C14 146° | 3.49
3: C1-C2-C3-C4 -161°; C3-C4-C5-C6 -178°; C1-C2-N11-N12 -114°; C2-N11-N12-H33 43°; C2-N11-C13-C14 61° | 7.26
4: C1-C2-C3-C4 -41°; C3-C4-C5-C6 -14°; C1-C2-N11-N12 129°; C2-N11-N12-H33 -52°; C2-N11-C13-C14 173° | 9.99
5: C1-C2-C3-C4 -48°; C3-C4-C5-C6 -180°; C1-C2-N11-N12 -150°; C2-N11-N12-H33 -63°; C2-N11-C13-C14 -179° | 20.42

## C=C(/C=C/c1ccccn1)N(N)[C@H]1[C@](O)(F)C[C@@]1(N)SC/C=N\O

1: C1-C2-C3-C4 -31°; C3-C4-C5-C6 177°; C1-C2-N11-N12 122°; C2-N11-N12-H33 -50°; C2-N11-C13-C14 -177°; hydrogen bond O24-H···N10 2.05 Å | 0.00
2: C1-C2-C3-C4 164°; C3-C4-C5-C6 178°; C1-C2-N11-N12 107°; C2-N11-N12-H33 68°; C2-N11-C13-C14 -171° | 9.56
3: C1-C2-C3-C4 -32°; C3-C4-C5-C6 -180°; C1-C2-N11-N12 121°; C2-N11-N12-H33 -50°; C2-N11-C13-C14 -178°; hydrogen bond O24-H···N10 2.06 Å | 14.13
4: C1-C2-C3-C4 168°; C3-C4-C5-C6 179°; C1-C2-N11-N12 116°; C2-N11-N12-H33 162°; C2-N11-C13-C14 -174°; hydrogen bond N12-H···O15 2.28 Å | 14.79
5: C1-C2-C3-C4 -51°; C3-C4-C5-C6 -166°; C1-C2-N11-N12 -17°; C2-N11-N12-H33 158°; C2-N11-C13-C14 -179°; hydrogen bond N12-H···O15 2.14 Å; hydrogen bond N19-H···N10 2.18 Å | 18.48

## C=C(/C=C\c1ccccn1)N(N)[C@H]1[C@](O)(F)C[C@]1(N)SC/C=N/O

1: C1-C2-C3-C4 -61°; C3-C4-C5-C6 154°; C1-C2-N11-N12 -117°; C2-N11-N12-H33 -161°; C2-N11-C13-C14 61°; hydrogen bond O15-H···N10 1.86 Å | 0.00
2: C1-C2-C3-C4 -62°; C3-C4-C5-C6 155°; C1-C2-N11-N12 -118°; C2-N11-N12-H33 -161°; C2-N11-C13-C14 61°; hydrogen bond O15-H···N10 1.86 Å | 9.49
3: C1-C2-C3-C4 -129°; C3-C4-C5-C6 32°; C1-C2-N11-N12 21°; C2-N11-N12-H33 163°; C2-N11-C13-C14 177°; hydrogen bond O15-H···N19 2.05 Å | 19.08
4: C1-C2-C3-C4 -140°; C3-C4-C5-C6 39°; C1-C2-N11-N12 -140°; C2-N11-N12-H33 60°; C2-N11-C13-C14 84°; hydrogen bond O15-H···N19 2.08 Å | 19.17
5: C1-C2-C3-C4 143°; C3-C4-C5-C6 -36°; C1-C2-N11-N12 -4°; C2-N11-N12-H33 -142°; C2-N11-C13-C14 176°; hydrogen bond N12-H···N19 2.21 Å | 19.84

## C=C(/C=C/c1cccnc1C(C)(C)C)c1cccc(SC)c1

1: C1-C2-C3-C4 -173°; C3-C4-C5-C6 -32°; N9-C10-C11-C12 7°; C1-C2-C15-C16 69°; C18-C19-S20-C21 -173° | 0.00
2: C1-C2-C3-C4 174°; C3-C4-C5-C6 -24°; N9-C10-C11-C12 -112°; C1-C2-C15-C16 -54°; C18-C19-S20-C21 -176° | 1.10
3: C1-C2-C3-C4 172°; C3-C4-C5-C6 32°; N9-C10-C11-C12 -6°; C1-C2-C15-C16 -60°; C18-C19-S20-C21 -1° | 1.88
4: C1-C2-C3-C4 -177°; C3-C4-C5-C6 -33°; N9-C10-C11-C12 -110°; C1-C2-C15-C16 -98°; C18-C19-S20-C21 0° | 4.45
5: C1-C2-C3-C4 -172°; C3-C4-C5-C6 -33°; N9-C10-C11-C12 -111°; C1-C2-C15-C16 -116°; C18-C19-S20-C21 86° | 8.74

## C=C(/C=C/c1ccncn1)c1ccc2nc(N(C)C)nnc2n1

1: C1-C2-C3-C4 179°; C3-C4-C5-C6 -178°; C1-C2-C11-C12 -36°; N15-C16-N17-C18 7° | 0.00
2: C1-C2-C3-C4 166°; C3-C4-C5-C6 178°; C1-C2-C11-C12 133°; N15-C16-N17-C18 8° | 2.68
3: C1-C2-C3-C4 -165°; C3-C4-C5-C6 -176°; C1-C2-C11-C12 -135°; N15-C16-N17-C18 8° | 2.69
4: C1-C2-C3-C4 -39°; C3-C4-C5-C6 -178°; C1-C2-C11-C12 164°; N15-C16-N17-C18 8° | 5.36
5: C1-C2-C3-C4 167°; C3-C4-C5-C6 7°; C1-C2-C11-C12 135°; N15-C16-N17-C18 7° | 7.09

## C=C(/C=N/[C@]12CCCN[C@H]1OCSC2)c1cccnn1

1: C1-C2-C3-N4 -177°; C3-N4-C5-C6 130°; C1-C2-C15-C16 -145° | 0.00
2: C1-C2-C3-N4 176°; C3-N4-C5-C6 -60°; C1-C2-C15-C16 152° | 1.92
3: C1-C2-C3-N4 31°; C3-N4-C5-C6 157°; C1-C2-C15-C16 -157° | 8.49
4: C1-C2-C3-N4 -166°; C3-N4-C5-C6 130°; C1-C2-C15-C16 57° | 10.49
5: C1-C2-C3-N4 -177°; C3-N4-C5-C6 65°; C1-C2-C15-C16 -147°; N4 on C5 axial; C14 on C5 equatorial; O11 on C10 axial; N4 on C5 equatorial; C6 on C5 axial; N9 on C10 equatorial | 11.95